**Heats of reaction, calculated (isolated molecules, 298.15 K, from a machine-learned potential, ±0.5 kcal/mol)**

reaction: heat of reaction (kcal/mol)
OCC(F)Br + ClCl (chlorine) = OC(Cl)C(F)Br + Cl (hydrogen chloride): -30.3
OCC(F)Br + ClCl (chlorine) = OCC(F)(Cl)Br + Cl (hydrogen chloride): -26.5
OCC(F)Br = OC=CF + Br (hydrogen bromide): 15.1
OCC(F)Br + N (ammonia) = NC(F)CO + Br (hydrogen bromide): -5.9
OCC(F)Br + Cl (hydrogen chloride) = OCC(F)Cl + Br (hydrogen bromide): 0.7
OCC(F)Br + C (methane) = CCO (ethanol) + FCBr: 8.1
OCC(F)Br + C (methane) = CC(F)Br + CO (methanol): 5.1
OCC(F)Br = O=CC(F)Br + [H][H] (hydrogen): 23.5
OCCC(F)CCl + ClCl (chlorine) = OCC(Cl)C(F)CCl + Cl (hydrogen chloride): -30.0
OCCC(F)CCl = O=CCC(F)CCl + [H][H] (hydrogen): 17.5
OCCC(F)CCl + C (methane) = CCCl (chloroethane) + OCCCF: 5.1
OCCC(F)CCl = C=C(F)CCO + Cl (hydrogen chloride): 11.9
OCCC(F)CCl + ClCl (chlorine) = OCCC(F)(Cl)CCl + Cl (hydrogen chloride): -31.5
OCCC(F)CCl = C=CC(F)CCl + O (water): 10.5
OCCC(F)CCl + C (methane) = CCC(F)CCl + CO (methanol): 5.5
OCCC(F)CCl + O (water) = OCCC(F)CO + Cl (hydrogen chloride): 4.0
C#CC(C)N=O + ClCl (chlorine) = C#CC(C)(Cl)N=O + Cl (hydrogen chloride): -26.7
C#CC(C)N=O + ClCl (chlorine) = C#CC(CCl)N=O + Cl (hydrogen chloride): -26.0
C#CC(C)N=O + C (methane) = C#C (acetylene) + CC(C)N=O: 3.1
C#CC(C)N=O + [H][H] (hydrogen) = C=CC(C)N=O: -42.6
C#CC(C)N=O + C (methane) = C#CC (propyne) + CCN=O: 0.6
C#CC(CC=C)N=O + O (water) = C#CC(CCCO)N=O: -8.6
C#CC(CC=C)N=O + Br (hydrogen bromide) = C#CC(CC(C)Br)N=O: -19.7
C#CC(CC=C)N=O + C (methane) = C#C (acetylene) + C=CCC(C)N=O: 3.2
C#CC(CC=C)N=O + [H][H] (hydrogen) = C#CC(CCC)N=O: -30.6
C#CC(CC=C)N=O + O (water) = C#CC(CC(C)O)N=O: -13.0
C#CC(CC=C)N=O + BrBr (bromine) = C#CC(CC(Br)CBr)N=O: -29.4
C#CC(CC=C)N=O + C (methane) = C#CCN=O + C=CCC (1-butene): 5.5
C#CC(CC=C)N=O + [H][H] (hydrogen) = C=CCC(C=C)N=O: -42.5
C#CCC(C)N=O + ClCl (chlorine) = C#CCC(CCl)N=O + Cl (hydrogen chloride): -27.1
C#CCC(C)N=O + C (methane) = C#CCCN=O + CC (ethane): 5.4
C#CCC(C)N=O + C (methane) = C#CCC (ethylacetylene) + CCN=O: 4.3
C#CCC(C)N=O + ClCl (chlorine) = C#CC(Cl)C(C)N=O + Cl (hydrogen chloride): -25.5
C#CCC(C)N=O + [H][H] (hydrogen) = C=CCC(C)N=O: -40.4
C#CCCN=O + ClCl (chlorine) = C#CC(Cl)CN=O + Cl (hydrogen chloride): -23.9
C#CCCN=O + ClCl (chlorine) = C#CCC(Cl)N=O + Cl (hydrogen chloride): -27.1
C#CCCN=O + C (methane) = C#CCC (ethylacetylene) + CN=O: 3.3
C#CCCN=O + C (methane) = C#CC (propyne) + CCN=O: 1.0
C#CCCN=O + [H][H] (hydrogen) = C=CCCN=O: -40.2